## Proton affinities (calculated, isolated molecules, 298.15 K, ±0.8 kcal/mol)

### CC(C)C1(C(C)C(C)(C)C)CC(CN)(C(C)(C)C)Cc2cnsc21

ion formed,atom,proton affinity (kcal/mol)
CC(C)C1(C(C)C(C)(C)C)CC(CN)(C(C)(C)C)Cc2c[nH+]sc21,N,227.5
CC(C)C1(C(C)C(C)(C)C)CC(C[NH3+])(C(C)(C)C)Cc2cnsc21,N,227.1

### C[Si](C)(C)c1n[nH]c2c(C(=CN)CCO)c(S(N)(=O)=O)ccc12

ion formed,atom,proton affinity (kcal/mol)
C[Si](C)(C)c1[nH+][nH]c2c(C(=CN)CCO)c(S(N)(=O)=O)ccc12,N,230.8
C[Si](C)(C)c1n[nH]c2c(C(=C[NH3+])CCO)c(S(N)(=O)=O)ccc12,N,225.7

### C=CC(=O)OCc1ccccc1

ion formed,atom,proton affinity (kcal/mol)
C=CC(=[OH+])OCc1ccccc1,O,204.5
C=CC(=O)[OH+]Cc1ccccc1,O,185.1